**Computed conformers (gas phase, atoms numbered as in the SMILES, hydrogens last, ±0.4 kJ/mol)**

CN[C@H](Oc1sc(NC(C)=O)nc1Cl)B(O)O:

conformer: shape | energy above the lowest (kJ/mol)
1: C1-N2-C3-O4 -58°; N2-C3-O4-C5 -46°; C3-O4-C5-S6 -57°; S6-C7-N8-C9 0°; C7-N8-C9-C10 178° | 0.00
2: C1-N2-C3-O4 -91°; N2-C3-O4-C5 -20°; C3-O4-C5-S6 116°; S6-C7-N8-C9 -5°; C7-N8-C9-C10 -176° | 4.69
3: C1-N2-C3-O4 -61°; N2-C3-O4-C5 172°; C3-O4-C5-S6 100°; S6-C7-N8-C9 -4°; C7-N8-C9-C10 -179° | 14.65
4: C1-N2-C3-O4 -60°; N2-C3-O4-C5 103°; C3-O4-C5-S6 -116°; S6-C7-N8-C9 -173°; C7-N8-C9-C10 0° | 16.38
5: C1-N2-C3-O4 -84°; N2-C3-O4-C5 147°; C3-O4-C5-S6 -60°; S6-C7-N8-C9 -3°; C7-N8-C9-C10 180° | 20.44

CN[C@](SC)(c1c(O)ccc(C)c1SC)[C@H]1C[N@@]1C(F)F:

1: C1-N2-C3-S4 -166°; N2-C3-S4-C5 -65°; N2-C3-C6-C7 19°; C6-C7-O8-H29 -6°; C11-C13-S14-C15 -73°; hydrogen bond O8-H···N2 1.64 Å | 0.00
2: C1-N2-C3-S4 -170°; N2-C3-S4-C5 -67°; N2-C3-C6-C7 21°; C6-C7-O8-H29 -6°; C11-C13-S14-C15 -72°; hydrogen bond O8-H···N2 1.65 Å | 9.93
3: C1-N2-C3-S4 -54°; N2-C3-S4-C5 -53°; N2-C3-C6-C7 -6°; C6-C7-O8-H29 -14°; C11-C13-S14-C15 -66°; hydrogen bond O8-H···N2 1.85 Å | 13.27
4: C1-N2-C3-S4 -175°; N2-C3-S4-C5 -161°; N2-C3-C6-C7 33°; C6-C7-O8-H29 -13°; C11-C13-S14-C15 56°; hydrogen bond O8-H···N2 1.69 Å | 22.50
5: C1-N2-C3-S4 -26°; N2-C3-S4-C5 -166°; N2-C3-C6-C7 -134°; C6-C7-O8-H29 53°; C11-C13-S14-C15 -78°; hydrogen bond O8-H···N18 1.94 Å | 22.95

CN[C@](SC)(c1c(O)ccc(C)c1SC)[C@@H]1C[N@]1C(F)F:

1: C1-N2-C3-S4 -67°; N2-C3-S4-C5 -61°; N2-C3-C6-C7 -12°; C6-C7-O8-H29 7°; C11-C13-S14-C15 -55°; hydrogen bond O8-H···N2 1.70 Å | 0.00
2: C1-N2-C3-S4 -57°; N2-C3-S4-C5 -58°; N2-C3-C6-C7 13°; C6-C7-O8-H29 -1°; C11-C13-S14-C15 75°; hydrogen bond O8-H···N2 1.72 Å | 8.76
3: C1-N2-C3-S4 -170°; N2-C3-S4-C5 -66°; N2-C3-C6-C7 23°; C6-C7-O8-H29 -7°; C11-C13-S14-C15 80°; hydrogen bond O8-H···N2 1.66 Å | 21.89
4: C1-N2-C3-S4 -62°; N2-C3-S4-C5 101°; N2-C3-C6-C7 11°; C6-C7-O8-H29 1°; C11-C13-S14-C15 69°; hydrogen bond O8-H···N2 1.71 Å | 22.92
5: C1-N2-C3-S4 59°; N2-C3-S4-C5 34°; N2-C3-C6-C7 -31°; C6-C7-O8-H29 15°; C11-C13-S14-C15 -79°; hydrogen bond O8-H···N2 1.70 Å | 27.58